Relaxed molecules, calculated positions (Å). Atoms in the order of the SMILES, hydrogens last

## CS(=O)(=O)/C=C\C=N\C(F)(F)F

Positions:
C1 2.997 0.709 -0.276
S2 1.501 0.744 -1.208
O3 1.841 0.839 -2.594
O4 0.626 1.706 -0.608
C5 0.869 -0.884 -0.967
C6 -0.271 -1.231 -0.355
C7 -1.236 -0.353 0.307
N8 -2.257 -0.919 0.828
C9 -3.205 -0.088 1.483
F10 -3.302 -0.459 2.757
F11 -2.928 1.223 1.473
F12 -4.393 -0.244 0.909
H13 2.763 0.571 0.776
H14 3.636 -0.085 -0.652
H15 3.466 1.677 -0.441
H16 1.491 -1.637 -1.434
H17 -0.540 -2.280 -0.334
H18 -1.059 0.715 0.335

## NC(=O)C1=C[C@@H](F)C1

Positions:
N1 -1.070 -1.903 -0.976
C2 -0.332 -0.849 -1.416
O3 -0.028 -0.687 -2.582
C4 0.087 0.091 -0.351
C5 0.799 1.227 -0.409
C6 0.845 1.359 1.089
F7 0.299 2.513 1.615
C8 -0.077 0.112 1.161
H9 -1.435 -2.546 -1.654
H10 -1.382 -1.960 -0.026
H11 1.232 1.793 -1.218
H12 1.826 1.224 1.540
H13 -1.075 0.369 1.512
H14 0.312 -0.740 1.718